# Calculated tautomeric equilibria (isolated molecules, 298.15 K, ±0.3 to 0.6 kcal/mol)

tautomer A: tautomer B | ΔH (A to B) (kcal/mol) | ΔG (A to B) (kcal/mol)
- CP(C)C=CO: CP(C)CC=O | -5.2 | -5.4
- CN(C)c1c(CN)cccc1C(N)=O: CN(C)c1c(CN)cccc1C(=N)O | 9.9 | 10.7
- C#Cc1cccc(CC=O)c1: C#Cc1cccc(C=CO)c1 | 5.4 | 6.1